Calculated positions (Å), molecules relaxed and distorted. Atoms in the order of the SMILES, hydrogens last

C=CC[C@@H]1N[C@@H]1CCl

391.7 kJ/mol higher:
atom,x (Å),y (Å),z (Å)
C1,-3.077,-0.201,0.180
C2,-1.860,0.221,0.665
C3,-0.790,0.160,-0.188
C4,0.342,-0.698,0.132
N5,1.234,-0.225,1.095
C6,1.727,-0.377,-0.137
C7,2.219,0.717,-0.764
Cl8,2.113,0.603,-2.450
H9,-4.081,-0.381,1.090
H10,-3.443,-0.498,-0.691
H11,-1.764,0.402,1.709
H12,-0.998,-0.029,-1.388
H13,-0.504,1.163,-0.461
H14,0.139,-1.694,0.226
H15,1.496,-0.775,1.880
H16,2.466,-1.325,-0.134
H17,3.150,1.019,-0.657
H18,1.574,1.687,-0.489

Relaxed:
atom,x (Å),y (Å),z (Å)
C1,-3.167,-0.241,0.345
C2,-1.939,0.154,0.673
C3,-0.786,0.216,-0.280
C4,0.341,-0.667,0.186
N5,1.199,-0.128,1.256
C6,1.771,-0.392,-0.074
C7,2.231,0.822,-0.814
Cl8,2.124,0.544,-2.579
H9,-3.963,-0.272,1.076
H10,-3.410,-0.536,-0.668
H11,-1.722,0.444,1.695
H12,-1.104,-0.092,-1.278
H13,-0.430,1.245,-0.348
H14,0.081,-1.716,0.263
H15,1.467,-0.859,1.904
H16,2.414,-1.257,-0.182
H17,3.271,1.050,-0.595
H18,1.619,1.685,-0.580

O=C(/C=C/[C@@H](O)CCO)CF

Relaxed:
atom,x (Å),y (Å),z (Å)
O1,1.766,-0.409,3.029
C2,2.243,-0.347,1.913
C3,1.476,0.022,0.706
C4,0.175,0.305,0.816
C5,-0.713,0.670,-0.325
O6,0.059,0.784,-1.499
C7,-1.834,-0.364,-0.470
C8,-2.944,0.085,-1.394
O9,-2.387,0.305,-2.693
C10,3.718,-0.670,1.770
F11,4.155,-0.612,0.462
H12,1.977,0.058,-0.249
H13,-0.285,0.260,1.798
H14,-1.178,1.638,-0.081
H15,-0.559,0.785,-2.238
H16,-2.272,-0.561,0.510
H17,-1.397,-1.294,-0.835
H18,-3.391,1.010,-1.018
H19,-3.722,-0.679,-1.445
H20,-3.071,0.642,-3.273
H21,3.893,-1.673,2.154
H22,4.289,0.045,2.361

564.6 kJ/mol higher:
atom,x (Å),y (Å),z (Å)
O1,1.859,-0.348,3.006
C2,2.195,-0.383,1.871
C3,1.465,0.021,0.604
C4,0.303,0.314,0.918
C5,-0.562,0.764,-0.282
O6,-0.055,0.819,-1.494
C7,-1.771,-0.435,-0.429
C8,-2.924,-0.018,-1.564
O9,-2.368,0.336,-2.600
C10,3.762,-0.715,1.782
F11,4.187,-0.650,0.531
H12,2.073,0.061,-0.222
H13,-0.111,0.065,1.670
H14,-1.158,1.631,-0.089
H15,-0.586,0.797,-2.244
H16,-2.294,-0.571,0.473
H17,-1.548,-1.229,-0.861
H18,-3.337,0.940,-1.002
H19,-3.687,-0.829,-1.409
H20,-3.098,0.598,-3.320
H21,3.888,-1.620,2.113
H22,4.320,0.032,2.413

OC[C@@H](O)c1ccco1

Relaxed:
atom,x (Å),y (Å),z (Å)
O1,-2.182,-0.259,1.200
C2,-0.988,-0.963,1.499
C3,-0.200,-1.263,0.227
O4,-1.049,-1.885,-0.720
C5,0.466,-0.045,-0.323
C6,1.739,0.220,-0.703
C7,1.760,1.584,-1.143
C8,0.498,2.046,-0.995
O9,-0.312,1.070,-0.492
H10,-1.932,0.596,0.838
H11,-1.300,-1.902,1.950
H12,-0.365,-0.415,2.210
H13,0.593,-1.974,0.462
H14,-1.910,-1.463,-0.623
H15,2.559,-0.475,-0.678
H16,2.600,2.139,-1.519
H17,0.027,2.990,-1.191

905.6 kJ/mol higher:
atom,x (Å),y (Å),z (Å)
O1,-2.122,-0.315,1.297
C2,-1.067,-0.965,1.340
C3,-0.363,-1.244,0.123
O4,-0.974,-1.964,-0.578
C5,0.511,0.009,-0.232
C6,1.802,0.187,-0.674
C7,1.729,1.515,-0.816
C8,0.335,2.140,-0.971
O9,-0.255,1.175,-0.523
H10,-1.996,0.701,0.894
H11,-1.085,-1.909,2.067
H12,-0.400,-0.338,2.170
H13,0.708,-2.026,0.485
H14,-1.876,-1.572,-0.450
H15,2.744,-0.564,-0.614
H16,2.542,2.012,-1.495
H17,-0.016,2.868,-1.233

CP(C)(=O)c1cccc(CC2CC2)c1

Relaxed:
atom,x (Å),y (Å),z (Å)
C1,-1.252,-0.828,3.380
P2,-1.466,0.552,2.242
C3,-1.303,2.024,3.269
O4,-2.717,0.500,1.461
C5,0.009,0.537,1.203
C6,1.304,0.590,1.725
C7,2.394,0.579,0.866
C8,2.195,0.514,-0.510
C9,0.911,0.458,-1.049
C10,0.705,0.329,-2.534
C11,0.633,-1.116,-2.965
C12,-0.100,-1.477,-4.224
C13,-0.677,-1.844,-2.881
C14,-0.178,0.471,-0.176
H15,-0.301,-0.771,3.907
H16,-1.292,-1.754,2.809
H17,-2.069,-0.819,4.100
H18,-1.373,2.900,2.627
H19,-0.352,2.041,3.798
H20,-2.121,2.044,3.987
H21,1.466,0.644,2.794
H22,3.398,0.626,1.265
H23,3.049,0.511,-1.176
H24,1.520,0.831,-3.060
H25,-0.222,0.830,-2.821
H26,1.515,-1.701,-2.739
H27,-0.575,-0.673,-4.768
H28,0.297,-2.270,-4.840
H29,-0.669,-2.882,-2.593
H30,-1.536,-1.285,-2.537
H31,-1.192,0.437,-0.557

793.3 kJ/mol higher:
atom,x (Å),y (Å),z (Å)
C1,-1.194,-0.756,3.492
P2,-1.489,0.600,2.323
C3,-1.311,1.995,3.231
O4,-2.713,0.556,1.562
C5,0.105,0.496,1.199
C6,1.265,0.603,1.645
C7,2.494,0.662,0.867
C8,1.993,0.717,-0.544
C9,0.960,0.505,-1.146
C10,0.806,0.298,-2.499
C11,0.625,-1.091,-2.893
C12,-0.163,-1.475,-4.214
C13,-0.671,-1.819,-2.982
C14,-0.210,0.431,-0.102
H15,-0.336,-0.803,3.939
H16,-1.399,-1.769,2.815
H17,-2.153,-0.806,4.221
H18,-1.355,2.911,2.696
H19,-0.263,2.140,3.801
H20,-2.053,2.172,4.013
H21,1.451,0.672,2.706
H22,3.350,0.543,1.266
H23,3.051,0.408,-1.268
H24,1.461,1.001,-3.011
H25,-0.153,0.989,-2.902
H26,1.383,-1.684,-2.879
H27,-0.776,-0.670,-4.755
H28,0.355,-2.357,-4.933
H29,-0.632,-2.927,-2.536
H30,-1.481,-1.382,-2.594
H31,-1.129,0.396,-0.563

C=C[C@@H](O/C=C\Cc1ccccc1)C(=C)C

955.0 kJ/mol higher:
atom,x (Å),y (Å),z (Å)
C1,-0.473,3.008,-0.302
C2,0.767,2.929,-0.362
C3,1.632,1.778,0.239
O4,0.870,0.699,0.086
C5,1.469,-0.431,0.537
C6,0.790,-1.453,0.200
C7,-0.325,-1.763,-0.632
C8,-1.473,-2.117,0.389
C9,-1.855,-0.970,1.307
C10,-2.936,-1.194,2.017
C11,-3.849,-2.343,1.978
C12,-3.368,-3.403,1.011
C13,-2.330,-3.098,0.192
C14,2.613,1.875,-0.922
C15,3.882,2.107,-0.725
C16,2.061,1.497,-2.308
H17,-1.041,3.966,-0.410
H18,-1.159,1.949,-0.198
H19,1.231,4.131,-0.183
H20,2.099,2.078,0.902
H21,2.410,-0.125,1.165
H22,1.530,-2.410,0.664
H23,-0.578,-1.112,-1.249
H24,-0.182,-2.671,-1.314
H25,-1.354,0.004,1.404
H26,-3.308,-0.665,2.818
H27,-4.855,-2.732,2.685
H28,-3.933,-4.293,1.090
H29,-2.067,-3.828,-0.452
H30,4.661,2.054,-1.558
H31,4.134,2.202,0.232
H32,3.054,1.491,-3.127
H33,1.640,0.386,-2.324
H34,1.336,2.134,-2.684

Relaxed:
atom,x (Å),y (Å),z (Å)
C1,-0.642,3.066,-0.348
C2,0.674,3.118,-0.161
C3,1.558,1.931,0.075
O4,0.740,0.767,0.116
C5,1.391,-0.367,0.508
C6,0.899,-1.575,0.237
C7,-0.361,-1.804,-0.546
C8,-1.569,-2.026,0.335
C9,-1.969,-1.036,1.236
C10,-3.085,-1.222,2.041
C11,-3.817,-2.404,1.963
C12,-3.423,-3.396,1.075
C13,-2.305,-3.205,0.266
C14,2.617,1.817,-0.998
C15,3.891,2.093,-0.715
C16,2.142,1.399,-2.355
H17,-1.209,3.970,-0.514
H18,-1.174,2.126,-0.333
H19,1.197,4.067,-0.183
H20,2.058,2.051,1.046
H21,2.303,-0.217,1.075
H22,1.424,-2.427,0.645
H23,-0.540,-0.936,-1.183
H24,-0.235,-2.669,-1.199
H25,-1.397,-0.119,1.302
H26,-3.385,-0.444,2.729
H27,-4.686,-2.548,2.590
H28,-3.984,-4.318,1.009
H29,-2.004,-3.981,-0.427
H30,4.658,2.056,-1.476
H31,4.194,2.372,0.286
H32,2.961,1.415,-3.071
H33,1.730,0.391,-2.318
H34,1.349,2.059,-2.708

COc1ccc([C@@H]2C[C@H]2OC(C)=O)cc1

Relaxed:
atom,x (Å),y (Å),z (Å)
C1,-3.553,-0.436,3.567
O2,-3.155,-1.489,2.713
C3,-2.220,-1.195,1.769
C4,-1.846,-2.252,0.936
C5,-0.900,-2.051,-0.053
C6,-0.308,-0.799,-0.238
C7,0.685,-0.569,-1.324
C8,1.926,-1.431,-1.448
C9,2.030,-0.020,-0.988
O10,2.633,0.872,-1.904
C11,2.305,2.169,-1.718
C12,2.954,3.036,-2.753
O13,1.585,2.550,-0.832
C14,-0.686,0.244,0.599
C15,-1.637,0.057,1.602
H16,-2.709,-0.059,4.149
H17,-3.997,0.385,3.002
H18,-4.293,-0.857,4.238
H19,-2.308,-3.218,1.086
H20,-0.612,-2.875,-0.692
H21,0.288,-0.219,-2.270
H22,2.079,-2.206,-0.713
H23,2.281,-1.648,-2.443
H24,2.254,0.196,0.045
H25,2.746,4.077,-2.532
H26,2.562,2.779,-3.735
H27,4.027,2.858,-2.768
H28,-0.228,1.216,0.468
H29,-1.904,0.888,2.237

50.5 kJ/mol higher:
atom,x (Å),y (Å),z (Å)
C1,-3.559,-0.416,3.553
O2,-3.133,-1.490,2.695
C3,-2.221,-1.194,1.740
C4,-1.841,-2.226,0.963
C5,-0.916,-2.036,-0.074
C6,-0.335,-0.801,-0.251
C7,0.708,-0.572,-1.353
C8,1.939,-1.422,-1.467
C9,2.013,-0.039,-1.038
O10,2.658,0.870,-1.916
C11,2.293,2.159,-1.738
C12,2.962,3.022,-2.753
O13,1.584,2.571,-0.823
C14,-0.695,0.235,0.622
C15,-1.614,0.059,1.634
H16,-2.671,-0.045,4.171
H17,-4.007,0.415,3.013
H18,-4.287,-0.853,4.258
H19,-2.322,-3.182,1.126
H20,-0.626,-2.897,-0.700
H21,0.322,-0.260,-2.261
H22,2.086,-2.225,-0.714
H23,2.271,-1.676,-2.400
H24,2.284,0.185,0.050
H25,2.764,4.082,-2.535
H26,2.590,2.800,-3.762
H27,4.051,2.848,-2.772
H28,-0.245,1.225,0.473
H29,-1.894,0.904,2.251